Computed conformers (isolated molecules, atoms numbered as in the SMILES, hydrogens last, ±0.4 kJ/mol)

**CO[C@@H]1CSCCC[C@@H]1S(=O)(=O)N[C@@]12CCCS[C@H]1[C@H](N)CCC2**

| conformer | shape | energy above the lowest (kJ/mol) |
| --- | --- | --- |
| 1 | C1-O2-C3-C4 -167°; C8-C9-S10-O11 -70°; C9-S10-N13-C14 118°; S10-N13-C14-C15 58°; C19-C20-N21-H47 59°; N13 on C14 axial; C24 on C14 equatorial; C20 on C19 equatorial; N13 on C14 axial; C15 on C14 equatorial; S18 on C19 equatorial; N21 on C20 equatorial | 0.0 |
| 2 | C1-O2-C3-C4 -80°; C8-C9-S10-O11 -176°; C9-S10-N13-C14 159°; S10-N13-C14-C15 40°; C19-C20-N21-H47 180° | 14.8 |
| 3 | C1-O2-C3-C4 -64°; C8-C9-S10-O11 130°; C9-S10-N13-C14 -180°; S10-N13-C14-C15 60°; C19-C20-N21-H47 -180°; N13 on C14 axial; C24 on C14 equatorial; C20 on C19 equatorial; N13 on C14 axial; C15 on C14 equatorial; S18 on C19 equatorial; N21 on C20 equatorial; hydrogen bond N13-H···O2 2.12 Å | 17.9 |
| 4 | C1-O2-C3-C4 -78°; C8-C9-S10-O11 -80°; C9-S10-N13-C14 -99°; S10-N13-C14-C15 58°; C19-C20-N21-H47 -56°; hydrogen bond N13-H···O2 2.09 Å | 18.7 |

**O=C(OC(F)(F)F)c1nnsn1**

| conformer | shape | energy above the lowest (kJ/mol) |
| --- | --- | --- |
| 1 | O1-C2-O3-C4 0°; C2-O3-C4-F5 61°; O1-C2-C8-N9 -1° | 0.0 |
| 2 | O1-C2-O3-C4 158°; C2-O3-C4-F5 90°; O1-C2-C8-N9 -45° | 26.0 |
| 3 | O1-C2-O3-C4 160°; C2-O3-C4-F5 92°; O1-C2-C8-N9 132° | 27.2 |

**C=CC(=C)CO/C=C/COC**

| conformer | shape | energy above the lowest (kJ/mol) |
| --- | --- | --- |
| 1 | C1-C2-C3-C4 -179°; C2-C3-C5-O6 -178°; C3-C5-O6-C7 -180°; C5-O6-C7-C8 1°; C7-C8-C9-O10 117° | 0.0 |
| 2 | C1-C2-C3-C4 -180°; C2-C3-C5-O6 -178°; C3-C5-O6-C7 -179°; C5-O6-C7-C8 2°; C7-C8-C9-O10 116° | 1.5 |
| 3 | C1-C2-C3-C4 180°; C2-C3-C5-O6 68°; C3-C5-O6-C7 -178°; C5-O6-C7-C8 1°; C7-C8-C9-O10 117° | 1.7 |
| 4 | C1-C2-C3-C4 179°; C2-C3-C5-O6 -175°; C3-C5-O6-C7 82°; C5-O6-C7-C8 -7°; C7-C8-C9-O10 -116° | 2.6 |
| 5 | C1-C2-C3-C4 179°; C2-C3-C5-O6 -66°; C3-C5-O6-C7 178°; C5-O6-C7-C8 2°; C7-C8-C9-O10 118° | 3.1 |

**C=CC(=C)CO/C=C\COC**

| conformer | shape | energy above the lowest (kJ/mol) |
| --- | --- | --- |
| 1 | C1-C2-C3-C4 179°; C2-C3-C5-O6 64°; C3-C5-O6-C7 71°; C5-O6-C7-C8 -160°; C7-C8-C9-O10 119° | 0.0 |
| 2 | C1-C2-C3-C4 180°; C2-C3-C5-O6 60°; C3-C5-O6-C7 67°; C5-O6-C7-C8 -159°; C7-C8-C9-O10 -110° | 1.7 |
| 3 | C1-C2-C3-C4 -180°; C2-C3-C5-O6 179°; C3-C5-O6-C7 -80°; C5-O6-C7-C8 163°; C7-C8-C9-O10 -124° | 2.3 |
| 4 | C1-C2-C3-C4 180°; C2-C3-C5-O6 -180°; C3-C5-O6-C7 178°; C5-O6-C7-C8 179°; C7-C8-C9-O10 -115° | 3.9 |
| 5 | C1-C2-C3-C4 180°; C2-C3-C5-O6 61°; C3-C5-O6-C7 69°; C5-O6-C7-C8 -176°; C7-C8-C9-O10 -126° | 4.6 |

**O=C1[C@H]([SiH3])CC[C@@H]1c1cccs1**

| conformer | shape | energy above the lowest (kJ/mol) |
| --- | --- | --- |
| 1 | C6-C7-C8-C9 -147° | 0.0 |
| 2 | C6-C7-C8-C9 142° | 0.0 |
| 3 | C6-C7-C8-C9 -106° | 1.7 |

**CSc1nccc(N(C)C)n1**

| conformer | shape | energy above the lowest (kJ/mol) |
| --- | --- | --- |
| 1 | C1-S2-C3-N4 0°; C6-C7-N8-C9 -170° | 0.0 |
| 2 | C1-S2-C3-N4 180°; C6-C7-N8-C9 -169° | 1.9 |